**Reaction energies, computed (isolated molecules, 298.15 K, ±1.5 to 3 kJ/mol)**

reaction: ΔH (kJ/mol)
CN(C)c1nc(S)co1 + chlorine, ClCl = CN(C)c1nc(S)c(Cl)o1 + hydrogen chloride, Cl: -106.2
CN(C)c1nc(S)co1 + nitric acid, O[N+](=O)[O-] = CN(C)c1nc(S)c([N+](=O)[O-])o1 + water, O: -121.6
CN(C)c1nc(S)co1 + chlorine, ClCl = CN(CCl)c1nc(S)co1 + hydrogen chloride, Cl: -131.6
NC1COCS1 + chlorine, ClCl = NC1SCOC1Cl + hydrogen chloride, Cl: -135.5
NC1COCS1 + hydrogen peroxide, OO = NC1COCS1=O + water, O: -215.2
NC1COCS1 + chlorine, ClCl = NC1COC(Cl)S1 + hydrogen chloride, Cl: -134.8
OC(F)Cl + chlorine, ClCl = OC(F)(Cl)Cl + hydrogen chloride, Cl: -101.2
OC(F)Cl + water, O = OC(O)F + hydrogen chloride, Cl: -20.0
OC(F)Cl = O=C(F)Cl + hydrogen, [H][H]: 54.9
CC(=O)C=CP(C)(C)=O + hydrogen cyanide, C#N = CC(O)(C#N)C=CP(C)(C)=O: -47.0
CC(=O)C=CP(C)(C)=O + hydrogen, [H][H] = CC(=O)CCP(C)(C)=O: -129.3
CC(=O)C=CP(C)(C)=O + hydrogen, [H][H] = CC(O)C=CP(C)(C)=O: -66.6
CC(=O)C=CP(C)(C)=O + methane, C = ethane, CC + CP(C)(=O)C=CC=O: 41.0
CC(=O)C=CP(C)(C)=O + chlorine, ClCl = CP(C)(=O)C=CC(=O)CCl + hydrogen chloride, Cl: -100.9
CC(=O)C=CP(C)(C)=O + hydrogen chloride, Cl = CC(=O)C(Cl)CP(C)(C)=O: -62.6
CC(=O)C=CP(C)(C)=O + hydrogen bromide, Br = CC(=O)CC(Br)P(C)(C)=O: -68.3
CC(=O)C=CP(C)(C)=O + water, O = CC(=O)CC(O)P(C)(C)=O: -46.2
COCc1ccon1 + chlorine, ClCl = COCc1nocc1Cl + hydrogen chloride, Cl: -100.8
COCc1ccon1 + chlorine, ClCl = COCc1cc(Cl)on1 + hydrogen chloride, Cl: -108.9
COCc1ccon1 + nitric acid, O[N+](=O)[O-] = COCc1cc([N+](=O)[O-])on1 + water, O: -86.9
COCc1ccon1 + chlorine, ClCl = COC(Cl)c1ccon1 + hydrogen chloride, Cl: -133.0
COCc1ccon1 + chlorine, ClCl = ClCOCc1ccon1 + hydrogen chloride, Cl: -132.2
COCc1ccon1 + nitric acid, O[N+](=O)[O-] = COCc1nocc1[N+](=O)[O-] + water, O: -96.8
O=C(NCO)NCCl + chlorine, ClCl = O=C(NCCl)NC(O)Cl + hydrogen chloride, Cl: -127.3
O=C(NCO)NCCl + chlorine, ClCl = O=C(NCO)NC(Cl)Cl + hydrogen chloride, Cl: -106.5
O=C(NCO)NCCl = O=CNC(=O)NCCl + hydrogen, [H][H]: 27.4
O=C(NCO)NCCl + water, O = NCCl + O=C(O)NCO: 2.9
O=C(NCO)NCCl + water, O = NCO + O=C(O)NCCl: 20.3
O=C(NCO)NCCl + water, O = O=C(NCO)NCO + hydrogen chloride, Cl: 2.2
C#CCC1CC1S + methane, C = propyne, C#CC + CC1CC1S: 8.1
C#CCC1CC1S + hydrogen, [H][H] = C#CCC(C)CS: -156.8
C#CCC1CC1S + hydrogen, [H][H] = C=CCC1CC1S: -168.9
C#CCC1CC1S + chlorine, ClCl = C#CCC1(Cl)CC1S + hydrogen chloride, Cl: -120.3
C#CCC1CC1S + chlorine, ClCl = C#CCC1CC1(S)Cl + hydrogen chloride, Cl: -115.8
C#CCC1CC1S + methane, C = acetylene, C#C + CCC1CC1S: 27.9
C#CCC1CC1S + hydrogen, [H][H] = C#CCCC(C)S: -156.6
CC(CC(=O)O)C1CC1 + chlorine, ClCl = CC(Cl)(CC(=O)O)C1CC1 + hydrogen chloride, Cl: -130.0
CC(CC(=O)O)C1CC1 + methane, C = acetic acid, CC(=O)O + isopropylcyclopropane, CC(C)C1CC1: 11.6
CC(CC(=O)O)C1CC1 + methanol, CO = COC(=O)CC(C)C1CC1 + water, O: -20.4
CC(CC(=O)O)C1CC1 + hydrogen, [H][H] = CCCC(C)CC(=O)O: -146.9
CC(CC(=O)O)C1CC1 + chlorine, ClCl = CC(CC(=O)O)C1CC1Cl + hydrogen chloride, Cl: -119.6
CC(CC(=O)O)C1CC1 + hydrogen, [H][H] = CC(C)C(C)CC(=O)O: -148.7
CC(CC(=O)O)C1CC1 = isopropylcyclopropane, CC(C)C1CC1 + carbon dioxide, O=C=O: -26.4
CC(CC(=O)O)C1CC1 + methane, C = methylcyclopropane, CC1CC1 + CCCC(=O)O: 20.8
CC(C)(C)CC=S + methane, C = isobutane, CC(C)C + CCC=S: 20.5
CC(C)(C)CC=S + methane, C = neopentane, CC(C)(C)C + CC=S: 7.3
CC(C)(C)CC=S + chlorine, ClCl = CC(C)(CCl)CC=S + hydrogen chloride, Cl: -120.9
CC(C)(C)CC=S + chlorine, ClCl = CC(C)(C)C(Cl)C=S + hydrogen chloride, Cl: -121.2
C=CC=CC1CO1 + bromine, BrBr = BrCC(Br)C=CC1CO1: -103.5
C=CC=CC1CO1 + hydrogen bromide, Br = BrCCC=CC1CO1: -51.3
C=CC=CC1CO1 + water, O = C=CC=CC(O)CO: -90.4
C=CC=CC1CO1 + methane, C = 1,3-butadiene, C=CC=C + methyloxirane, CC1CO1: 21.8
C=CC=CC1CO1 + methane, C = propene, C=CC + vinyloxirane, C=CC1CO1: 36.4
C=CC=CC1CO1 + 1,3-butadiene, C=CC=C = C=CC1CC=CCC1C1CO1: -144.8
C=CC=CC1CO1 + chlorine, ClCl = C=CC=CC1(Cl)CO1 + hydrogen chloride, Cl: -126.4
C=CC=CC1CO1 + bromine, BrBr = C=CC(Br)C(Br)C1CO1: -91.3
O=[N+]([O-])CN=CCCl + methane, C = CC=NC[N+](=O)[O-] + chloromethane, CCl: 3.4
O=[N+]([O-])CN=CCCl + water, O = O=[N+]([O-])CN=CCO + hydrogen chloride, Cl: 7.8
O=[N+]([O-])CN=CCCl + hydrogen, [H][H] = O=[N+]([O-])CNCCCl: -122.4
O=[N+]([O-])CN=CCCl + chlorine, ClCl = O=[N+]([O-])CN=CC(Cl)Cl + hydrogen chloride, Cl: -105.3
O=[N+]([O-])CN=CCCl + chlorine, ClCl = O=[N+]([O-])C(Cl)N=CCCl + hydrogen chloride, Cl: -112.1
O=[N+]([O-])CN=CCCl + methane, C = C=NC[N+](=O)[O-] + chloroethane, CCCl: 24.5
O=[N+]([O-])CN=CCCl + 3 hydrogen, [H][H] = NCN=CCCl + 2 water, O: -456.4
c1csc(C2CC2)n1 + chlorine, ClCl = ClC1(c2nccs2)CC1 + hydrogen chloride, Cl: -116.7
c1csc(C2CC2)n1 + nitric acid, O[N+](=O)[O-] = O=[N+]([O-])c1cnc(C2CC2)s1 + water, O: -104.4
c1csc(C2CC2)n1 + chlorine, ClCl = Clc1csc(C2CC2)n1 + hydrogen chloride, Cl: -117.5
c1csc(C2CC2)n1 + nitric acid, O[N+](=O)[O-] = O=[N+]([O-])c1csc(C2CC2)n1 + water, O: -113.7
c1csc(C2CC2)n1 + hydrogen, [H][H] = CCCc1nccs1: -146.2
c1csc(C2CC2)n1 + chlorine, ClCl = ClC1CC1c1nccs1 + hydrogen chloride, Cl: -117.0
c1csc(C2CC2)n1 + hydrogen, [H][H] = CC(C)c1nccs1: -152.0
c1csc(C2CC2)n1 + chlorine, ClCl = Clc1cnc(C2CC2)s1 + hydrogen chloride, Cl: -101.7